Computed bond dissociation enthalpy by substituent (isolated molecules, 298.15 K, machine-learned potential, ±2 kJ/mol)

substituent: molecule, product, bond dissociation enthalpy (kJ/mol)
methyl: C=CCc1ccc(C)cc1, C=CCc1c[c]c(C)cc1 + [H], 470.3
methoxy: C=CCc1ccc(OC)cc1, C=CCc1c[c]c(OC)cc1 + [H], 470.4
amino: C=CCc1ccc(N)cc1, C=CCc1c[c]c(N)cc1 + [H], 472.9
trifluoromethyl: C=CCc1ccc(C(F)(F)F)cc1, C=CCc1c[c]c(C(F)(F)F)cc1 + [H], 477.1
chloro: C=CCc1ccc(Cl)cc1, C=CCc1c[c]c(Cl)cc1 + [H], 478.4

cyclopropyl: NCCNC(=O)NCC1CC1, NCCNC(=O)[N]CC1CC1 + [H], 424.3
fluoro: NCCNC(=O)NCF, NCCNC(=O)[N]CF + [H], 436.5
dimethylamino: CN(C)CNC(=O)NCCN, CN(C)C[N]C(=O)NCCN + [H], 436.8
cyano: N#CCNC(=O)NCCN, N#CC[N]C(=O)NCCN + [H], 438.0
chloro: NCCNC(=O)NCCl, NCCNC(=O)[N]CCl + [H], 438.9

formyl: C=CC(C=O)OC(=O)CC#CC, [CH]=C + CC#CCC(=O)O[CH]C=O, 374.9
acetamido: C=CC(NC(C)=O)OC(=O)CC#CC, [CH]=C + CC#CCC(=O)O[CH]NC(C)=O, 405.6
H: C=CCOC(=O)CC#CC, [CH]=C + [CH2]OC(=O)CC#CC, 416.5
hydroxymethyl: C=CC(CO)OC(=O)CC#CC, [CH]=C + CC#CCC(=O)O[CH]CO, 418.6
fluoro: C=CC(F)OC(=O)CC#CC, [CH]=C + CC#CCC(=O)O[CH]F, 435.6